## Geometry and vibrations (computed, isolated molecules, Å, at the energy minimum)

### O[C@@H](c1ccco1)[C@@H]1CCC[C@H]2CCC[C@H]21, C14H20O2

Vibrational wavenumbers, cm⁻¹: 37, 57, 64, 92, 99, 157, 186, 191, 235, 279, 294, 316, 329, 377, 415, 460, 510, 519, 608, 609, 649, 665, 718, 748, 783, 789, 799, 821, 835, 875, 878, 880, 898, 909, 929, 936, 953, 974, 1007, 1028, 1035, 1043, 1059, 1064, 1076, 1087, 1101, 1108, 1160, 1168, 1176, 1183, 1218, 1226, 1229, 1243, 1259, 1265, 1292, 1299, 1302, 1306, 1329, 1332, 1346, 1351, 1362, 1376, 1384, 1391, 1406, 1411, 1420, 1424, 1490, 1492, 1494, 1501, 1509, 1523, 1551, 1647, 3006, 3016, 3022, 3029, 3035, 3044, 3050, 3053, 3065, 3068, 3074, 3081, 3085, 3091, 3094, 3114, 3257, 3268, 3293, 3817
Zero-point energy: 200.3 kcal/mol
Entropy at 298.15 K (vibrations below 60 cm^-1 counted as 60): 498.4 J/(mol K)
Rotational constants (GHz): 1.245, 0.313, 0.290

36
C14H20O2
C -0.667 0.822 -2.474
O -0.475 2.553 -0.825
H 1.479 0.832 -0.682
H 0.360 -2.095 1.924
H -1.620 0.207 1.704
C 0.551 -1.100 -0.631
H 1.684 0.720 4.148
C -0.565 -1.652 1.540
H -2.602 -0.030 -2.957
H 0.284 2.850 -1.334
O 0.452 1.103 -3.206
H -0.708 -0.690 4.054
H -0.610 1.032 3.706
H -0.557 -2.902 -0.223
C -1.621 0.283 -3.271
C 1.286 0.010 3.425
C 0.545 0.397 -0.307
H 0.535 -1.246 -1.712
H 1.488 -1.533 -0.274
H -1.561 -1.475 -0.363
H 0.977 0.897 -5.198
H 2.258 -0.524 1.548
H 0.222 1.702 1.351
H -1.527 -0.151 -5.484
H 1.640 -0.976 3.726
C -0.255 0.049 3.393
C 1.744 0.333 1.984
H -1.551 0.875 -0.583
H 2.438 1.171 1.945
C -1.062 0.220 -4.589
C 0.187 0.732 -4.490
C -0.608 -1.841 0.029
C 0.458 0.646 1.201
C -0.620 -0.176 1.925
C -0.591 1.145 -1.024
H -1.388 -2.184 2.022

### O[C@@H](c1ccco1)[C@H]1CCC[C@H]2CCC[C@@H]21, C14H20O2

Vibrational wavenumbers, cm⁻¹: 41, 51, 68, 76, 112, 160, 166, 197, 226, 272, 300, 314, 337, 372, 410, 447, 472, 515, 574, 610, 613, 634, 704, 745, 769, 776, 826, 829, 864, 872, 879, 894, 898, 915, 920, 938, 962, 978, 1004, 1024, 1028, 1047, 1076, 1090, 1100, 1109, 1134, 1134, 1152, 1166, 1180, 1194, 1220, 1231, 1242, 1248, 1266, 1273, 1281, 1295, 1301, 1322, 1327, 1328, 1342, 1347, 1355, 1375, 1380, 1392, 1408, 1409, 1416, 1432, 1486, 1491, 1493, 1500, 1502, 1521, 1552, 1637, 2972, 2996, 2998, 3012, 3019, 3023, 3030, 3036, 3055, 3063, 3066, 3070, 3078, 3087, 3096, 3114, 3260, 3272, 3293, 3818
Zero-point energy: 200.0 kcal/mol
Entropy at 298.15 K (vibrations below 60 cm^-1 counted as 60): 501.2 J/(mol K)
Rotational constants (GHz): 1.094, 0.311, 0.280

36
C14H20O2
H 3.399 3.830 -0.095
C -2.928 -1.543 -1.155
O 1.927 2.478 0.446
H 0.830 -0.298 -2.631
H -1.609 -0.070 -1.982
H 3.054 0.919 3.085
H -4.292 0.074 -0.589
C 3.145 3.066 0.616
H -4.121 -1.159 0.639
H -2.485 0.265 1.601
C -1.530 -0.973 -1.361
C 2.900 1.541 2.222
C -0.468 -1.875 -1.959
H -1.025 -1.425 0.659
C 3.784 2.534 1.683
H 1.665 -1.810 -2.329
H -3.503 -1.610 -2.078
C 0.532 0.748 1.447
C -3.575 -0.596 -0.116
H -0.731 -2.174 -2.976
H 1.369 -0.854 2.144
C -2.409 0.206 0.516
C 1.795 1.550 1.435
C 1.255 -0.653 -0.555
H -2.844 -2.553 -0.748
C 0.880 -1.154 -1.951
H -2.398 1.229 0.131
H 2.203 -0.114 -0.596
O 0.637 -0.290 2.407
C 0.165 0.237 0.049
H 0.052 1.124 -0.586
H 1.407 -1.525 0.093
C -1.151 -0.522 0.048
H -0.287 1.375 1.806
H -0.401 -2.790 -1.362
H 4.759 2.810 2.043